# Bonds broken and formed (computed, isolated molecules, 298.15 K, bond dissociation enthalpies in kcal/mol, from a machine-learned potential, ±0.5 kcal/mol)

C=CC(Cl)OC(C)=O + CCl → COC(C)=O + C=CC(Cl)Cl; broken O-C in C=CC(Cl)OC(C)=O 72.6, C-Cl in CCl 83.6; formed O-C in COC(C)=O 87.2, C-Cl in C=CC(Cl)Cl 65.2; ΔH 156.2 - 152.4 = 3.8 kcal/mol